## Reaction enthalpies from bond strengths, calculated (gas phase, 298.15 K, bond dissociation enthalpies in kcal/mol, ±0.5 kcal/mol)

CC(C=O)CCN + O → NCCO + CCC=O
Broken: C-C in CC(C=O)CCN 79.2, O-H in O 118.6
Formed: C-O in NCCO 96.7, C-H in CCC=O 90.2
ΔH = 197.8 - 186.9 = 10.9 kcal/mol

C=CC1CCCC(S(C)(=O)=O)C1 + CCl → CS(C)(=O)=O + C=CC1CCCC(Cl)C1
Broken: S-C in C=CC1CCCC(S(C)(=O)=O)C1 72.3, C-Cl in CCl 83.6
Formed: S-C in CS(C)(=O)=O 72.3, C-Cl in C=CC1CCCC(Cl)C1 86.1
ΔH = 155.9 - 158.4 = -2.5 kcal/mol

CC(C)(C)C(CO)CCN + Br → OCBr + CC(C)(C)CCCN
Broken: C-C in CC(C)(C)C(CO)CCN 82.1, Br-H in Br 87.2
Formed: C-Br in OCBr 68.7, C-H in CC(C)(C)CCCN 99.1
ΔH = 169.3 - 167.8 = 1.5 kcal/mol